**Effects of one substituent (calculated, isolated molecules, 298.15 K, from a machine-learned potential, ±0.02 eV)**

**Bond dissociation enthalpy**

substituent	molecule	product	bond dissociation enthalpy (eV)
dimethylamino	CC(=O)Nc1c[nH]c(N(C)C)n1	CC(=O)Nc1[c][nH]c(N(C)C)n1 + [H]	4.891
amino	CC(=O)Nc1c[nH]c(N)n1	CC(=O)Nc1[c][nH]c(N)n1 + [H]	4.963
methoxy	COc1nc(NC(C)=O)c[nH]1	COc1nc(NC(C)=O)[c][nH]1 + [H]	5.027
methylthio	CSc1nc(NC(C)=O)c[nH]1	CSc1nc(NC(C)=O)[c][nH]1 + [H]	5.053
hydroxy	CC(=O)Nc1c[nH]c(O)n1	CC(=O)Nc1[c][nH]c(O)n1 + [H]	5.063
mercapto	CC(=O)Nc1c[nH]c(S)n1	CC(=O)Nc1[c][nH]c(S)n1 + [H]	5.093
vinyl	C=Cc1nc(NC(C)=O)c[nH]1	C=Cc1nc(NC(C)=O)[c][nH]1 + [H]	5.108
phenyl	CC(=O)Nc1c[nH]c(-c2ccccc2)n1	CC(=O)Nc1[c][nH]c(-c2ccccc2)n1 + [H]	5.118
cyclopropyl	CC(=O)Nc1c[nH]c(C2CC2)n1	CC(=O)Nc1[c][nH]c(C2CC2)n1 + [H]	5.123
acetamido	CC(=O)Nc1c[nH]c(NC(C)=O)n1	CC(=O)Nc1[c][nH]c(NC(C)=O)n1 + [H]	5.139
fluoro	CC(=O)Nc1c[nH]c(F)n1	CC(=O)Nc1[c][nH]c(F)n1 + [H]	5.175
methyl	CC(=O)Nc1c[nH]c(C)n1	CC(=O)Nc1[c][nH]c(C)n1 + [H]	5.175
ethyl	CCc1nc(NC(C)=O)c[nH]1	CCc1nc(NC(C)=O)[c][nH]1 + [H]	5.176
isopropyl	CC(=O)Nc1c[nH]c(C(C)C)n1	CC(=O)Nc1[c][nH]c(C(C)C)n1 + [H]	5.177
acetoxy	CC(=O)Nc1c[nH]c(OC(C)=O)n1	CC(=O)Nc1[c][nH]c(OC(C)=O)n1 + [H]	5.183
chloro	CC(=O)Nc1c[nH]c(Cl)n1	CC(=O)Nc1[c][nH]c(Cl)n1 + [H]	5.185
bromo	CC(=O)Nc1c[nH]c(Br)n1	CC(=O)Nc1[c][nH]c(Br)n1 + [H]	5.188
benzyl	CC(=O)Nc1c[nH]c(Cc2ccccc2)n1	CC(=O)Nc1[c][nH]c(Cc2ccccc2)n1 + [H]	5.192
tert-butyl	CC(=O)Nc1c[nH]c(C(C)(C)C)n1	CC(=O)Nc1[c][nH]c(C(C)(C)C)n1 + [H]	5.197
aminomethyl	CC(=O)Nc1c[nH]c(CN)n1	CC(=O)Nc1[c][nH]c(CN)n1 + [H]	5.206
formyl	CC(=O)Nc1c[nH]c(C=O)n1	CC(=O)Nc1[c][nH]c(C=O)n1 + [H]	5.298
acetyl	CC(=O)Nc1c[nH]c(C(C)=O)n1	CC(=O)Nc1[c][nH]c(C(C)=O)n1 + [H]	5.303
ethynyl	C#Cc1nc(NC(C)=O)c[nH]1	C#Cc1nc(NC(C)=O)[c][nH]1 + [H]	5.307
methoxycarbonyl	COC(=O)c1nc(NC(C)=O)c[nH]1	COC(=O)c1nc(NC(C)=O)[c][nH]1 + [H]	5.309
hydroxymethyl	CC(=O)Nc1c[nH]c(CO)n1	CC(=O)Nc1[c][nH]c(CO)n1 + [H]	5.310
nitro	CC(=O)Nc1c[nH]c([N+](=O)[O-])n1	CC(=O)Nc1[c][nH]c([N+](=O)[O-])n1 + [H]	5.315
methylsulfonyl	CC(=O)Nc1c[nH]c(S(C)(=O)=O)n1	CC(=O)Nc1[c][nH]c(S(C)(=O)=O)n1 + [H]	5.315
H	CC(=O)Nc1c[nH]cn1	CC(=O)Nc1[c][nH]cn1 + [H]	5.315
cyano	CC(=O)Nc1c[nH]c(C#N)n1	CC(=O)Nc1[c][nH]c(C#N)n1 + [H]	5.316
carbamoyl	CC(=O)Nc1c[nH]c(C(N)=O)n1	CC(=O)Nc1[c][nH]c(C(N)=O)n1 + [H]	5.318
carboxy	CC(=O)Nc1c[nH]c(C(=O)O)n1	CC(=O)Nc1[c][nH]c(C(=O)O)n1 + [H]	5.321
trifluoromethyl	CC(=O)Nc1c[nH]c(C(F)(F)F)n1	CC(=O)Nc1[c][nH]c(C(F)(F)F)n1 + [H]	5.327

**Proton affinity**

substituent	molecule	product	proton affinity (eV)
cyano	CCCOC(=O)NCC#N	CCC[OH+]C(=O)NCC#N	7.586
trifluoromethyl	CCCOC(=O)NCC(F)(F)F	CCC[OH+]C(=O)NCC(F)(F)F	7.685
chloro	CCCOC(=O)NCCl	CCC[OH+]C(=O)NCCl	7.691
bromo	CCCOC(=O)NCBr	CCC[OH+]C(=O)NCBr	7.695
mercapto	CCCOC(=O)NCS	CCC[OH+]C(=O)NCS	7.857
fluoro	CCCOC(=O)NCF	CCC[OH+]C(=O)NCF	7.896
ethynyl	C#CCNC(=O)OCCC	C#CCNC(=O)[OH+]CCC	7.934
H	CCCOC(=O)NC	CCC[OH+]C(=O)NC	8.009
vinyl	C=CCNC(=O)OCCC	C=CCNC(=O)[OH+]CCC	8.050
methyl	CCCOC(=O)NCC	CCC[OH+]C(=O)NCC	8.066
ethyl	CCCNC(=O)OCCC	CCCNC(=O)[OH+]CCC	8.067
isopropyl	CCCOC(=O)NCC(C)C	CCC[OH+]C(=O)NCC(C)C	8.107
tert-butyl	CCCOC(=O)NCC(C)(C)C	CCC[OH+]C(=O)NCC(C)(C)C	8.126
cyclopropyl	CCCOC(=O)NCC1CC1	CCC[OH+]C(=O)NCC1CC1	8.128
hydroxy	CCCOC(=O)NCO	CCC[OH+]C(=O)NCO	8.155
phenyl	CCCOC(=O)NCc1ccccc1	CCC[OH+]C(=O)NCc1ccccc1	8.325
formyl	CCCOC(=O)NCC=O	CCC[OH+]C(=O)NCC=O	8.327
methylthio	CCCOC(=O)NCSC	CCC[OH+]C(=O)NCSC	8.355
methoxy	CCCOC(=O)NCOC	CCC[OH+]C(=O)NCOC	8.387
benzyl	CCCOC(=O)NCCc1ccccc1	CCC[OH+]C(=O)NCCc1ccccc1	8.489
hydroxymethyl	CCCOC(=O)NCCO	CCC[OH+]C(=O)NCCO	8.661